Tautomers, calculated (gas phase, 298.15 K, ±0.9 to 3 kJ/mol)

tautomer A	tautomer B	ΔH (A to B) (kJ/mol)	ΔG (A to B) (kJ/mol)	B at equilibrium (%)
SC(=CBr)c1ccccc1	S=C(CBr)c1ccccc1	-8.4	-6.0	92
SC(=CCl)c1ccc(Cl)cc1	S=C(CCl)c1ccc(Cl)cc1	-2.6	-0.6	56
SC(=CCl)c1ccccc1	S=C(CCl)c1ccccc1	-5.5	-3.8	82
SC(Cc1ccc(Cl)cc1)=C1CCC1	S=C(Cc1ccc(Cl)cc1)C1CCC1	-1.5	1.4	36
SC(=Cc1ccc(Cl)cc1)C1CCC1	S=C(Cc1ccc(Cl)cc1)C1CCC1	-4.4	-2.2	71
SC(=Cc1cccs1)Oc1ccccc1	S=C(Cc1cccs1)Oc1ccccc1	-29.2	-28.6	>99
SC(=Cc1cccs1)c1ccco1	S=C(Cc1cccs1)c1ccco1	1.4	2.7	25
S=C(C=C1C=CNC=C1)c1ccncc1	S=C(Cc1ccncc1)c1ccncc1	-39.8	-38.7	>99
SC(=Cc1ccncc1)c1ccncc1	S=C(Cc1ccncc1)c1ccncc1	5.4	7.7	4
SC(Cl)=CC1CCC1	S=C(Cl)CC1CCC1	-14.6	-11.8	>99
SC(S)=CCc1ccccc1	S=C(S)CCc1ccccc1	-27.7	-24.4	>99
SC=CCCl	S=CCCCl	5.4	6.3	7
SC=CCc1ccccc1	S=CCCc1ccccc1	5.5	7.4	5
SC=CS	S=CCS	10.0	11.5	<1